Heats of reaction (computed, gas phase, 298.15 K, ±2 to 4 kJ/mol):

reaction: heat of reaction (kJ/mol)
CC(C)(C)CCCC#N + C (methane) ⇌ CCC#N + CCC(C)(C)C: 14
CC(C)(C)CCCC#N + ClCl (chlorine) ⇌ CC(C)(C)CCC(Cl)C#N + Cl (hydrogen chloride): -102
CC(C)(C)CCCC#N + O (water) ⇌ CC(C)(C)CCCC(N)=O: -70
CC(C)(C)CCCC#N + ClCl (chlorine) ⇌ CC(C)(C)CC(Cl)CC#N + Cl (hydrogen chloride): -119
CC(C)(C)CCCC#N + C (methane) ⇌ CC(C)(C)C (neopentane) + CCCC#N: 6
O=c1ccn(-c2ccc([N+](=O)[O-])cc2)cc1 + O[N+](=O)[O-] (nitric acid) ⇌ O=c1ccn(-c2ccc([N+](=O)[O-])cc2)c([N+](=O)[O-])c1 + O (water): -83
O=c1ccn(-c2ccc([N+](=O)[O-])cc2)cc1 + ClCl (chlorine) ⇌ O=c1ccn(-c2ccc([N+](=O)[O-])cc2Cl)cc1 + Cl (hydrogen chloride): -106
O=c1ccn(-c2ccc([N+](=O)[O-])cc2)cc1 + 3 [H][H] (hydrogen) ⇌ Nc1ccc(-n2ccc(=O)cc2)cc1 + 2 O (water): -465
O=c1ccn(-c2ccc([N+](=O)[O-])cc2)cc1 + O[N+](=O)[O-] (nitric acid) ⇌ O=c1ccn(-c2ccc([N+](=O)[O-])cc2)cc1[N+](=O)[O-] + O (water): -96
O=c1ccn(-c2ccc([N+](=O)[O-])cc2)cc1 + ClCl (chlorine) ⇌ O=c1ccn(-c2ccc([N+](=O)[O-])c(Cl)c2)cc1 + Cl (hydrogen chloride): -90
CC(C)(C)COCCN + C (methane) ⇌ CCOCC(C)(C)C + CN (methylamine): 21
CC(C)(C)COCCN + ClCl (chlorine) ⇌ CC(C)(C)COC(Cl)CN + Cl (hydrogen chloride): -147
CC(C)(C)COCCN + ClCl (chlorine) ⇌ CC(C)(C)COCC(N)Cl + Cl (hydrogen chloride): -146
FC(F)(F)OCCl + O (water) ⇌ OCOC(F)(F)F + Cl (hydrogen chloride): -9
FC(F)(F)OCCl + ClCl (chlorine) ⇌ FC(F)(F)OC(Cl)Cl + Cl (hydrogen chloride): -101
CC(=O)OC(O)Cl ⇌ CC(=O)OC(=O)Cl + [H][H] (hydrogen): 67
CC(=O)OC(O)Cl + ClCl (chlorine) ⇌ CC(=O)OC(O)(Cl)Cl + Cl (hydrogen chloride): -101
CC(=O)OC(O)Cl + ClCl (chlorine) ⇌ O=C(CCl)OC(O)Cl + Cl (hydrogen chloride): -92
CC(=O)OC(O)Cl + O (water) ⇌ CC(=O)OC(O)O + Cl (hydrogen chloride): -24
CC(=O)OC(O)Cl + C (methane) ⇌ CC (ethane) + O=COC(O)Cl: 46
CC(=O)OC(O)Cl + O (water) ⇌ CC(=O)O (acetic acid) + OC(O)Cl: -1
CC(C)CC(C(=O)NCC(N)=O)C1CC1 + C (methane) ⇌ CC(=O)NCC(N)=O + CC(C)CCC1CC1: 23
CC(C)CC(C(=O)NCC(N)=O)C1CC1 + ClCl (chlorine) ⇌ CC(C)CC(C(=O)NCC(N)=O)C1CC1Cl + Cl (hydrogen chloride): -116
CC(C)CC(C(=O)NCC(N)=O)C1CC1 + ClCl (chlorine) ⇌ CC(C)(Cl)CC(C(=O)NCC(N)=O)C1CC1 + Cl (hydrogen chloride): -134
CC(C)CC(C(=O)NCC(N)=O)C1CC1 + [H][H] (hydrogen) ⇌ CC(C)CC(C(=O)NCC(N)=O)C(C)C: -156
CC(C)CC(C(=O)NCC(N)=O)C1CC1 + [H][H] (hydrogen) ⇌ CCCC(CC(C)C)C(=O)NCC(N)=O: -144
CC(C)CC(C(=O)NCC(N)=O)C1CC1 + O (water) ⇌ CC(C)CC(C(=O)O)C1CC1 + NCC(N)=O: 35
CC(C)CC(C(=O)NCC(N)=O)C1CC1 + O (water) ⇌ CC(C)CC(C(=O)NCC(=O)O)C1CC1 + N (ammonia): 12
CC(C)CC(C(=O)NCC(N)=O)C1CC1 + C (methane) ⇌ CC (ethane) + CCCC(C(=O)NCC(N)=O)C1CC1: 21